Bonds broken and formed (calculated, gas phase, 298.15 K, bond dissociation enthalpies in kJ/mol, ±3 kJ/mol)

O=CC#CNc1cc2ncoc2c(F)c1C(F)(F)F + Cl → O=CC#CNc1cc2nc(Cl)oc2c(F)c1C(F)(F)F + [H][H]: ΔH 78.5 kJ/mol
  broken: C-H in O=CC#CNc1cc2ncoc2c(F)c1C(F)(F)F 499.5, Cl-H in Cl 431.1
  formed: C-Cl in O=CC#CNc1cc2nc(Cl)oc2c(F)c1C(F)(F)F 416.7, H-H in [H][H] 435.4